Computed bond strengths of C=CCC(N)CC(F)(F)F (gas phase, 298.15 K, ±0.5 kcal/mol)

| bond | radicals formed | bond dissociation enthalpy (kcal/mol) |
| --- | --- | --- |
| C-C | vinyl radical, [CH]=C + [CH2]C(N)CC(F)(F)F | 101.6 |
| C-C | allyl radical, [CH2]C=C + N[CH]CC(F)(F)F | 67.8 |
| C-N | C=CC[CH]CC(F)(F)F + amino radical, [NH2] | 86.6 |
| C-C | C=CC[CH]N + [CH2]C(F)(F)F | 85.4 |
| C-C | [CH2]C(N)CC=C + F[C](F)F | 102.1 |
| C-F | C=CCC(N)C[C](F)F + fluorine atom, [F] | 127.3 |
| C-H | [CH]=CCC(N)CC(F)(F)F + hydrogen atom, [H] | 111.1 |
| C-H | C=[C]CC(N)CC(F)(F)F + hydrogen atom, [H] | 107.6 |
| C-H | C=C[CH]C(N)CC(F)(F)F + hydrogen atom, [H] | 86.4 |
| C-H | C=CC[C](N)CC(F)(F)F + hydrogen atom, [H] | 90.4 |
| N-H | C=CCC([NH])CC(F)(F)F + hydrogen atom, [H] | 101.9 |
| C-H | C=CCC(N)[CH]C(F)(F)F + hydrogen atom, [H] | 102.0 |